**Enthalpies of homolysis of C=CC(CC#N)SC#N, calculated (isolated molecules, 298.15 K, ±2 kJ/mol)**

bond: radicals formed, enthalpy of homolysis (kJ/mol)
C-C: [CH2]C(C=C)SC#N + [C]#N, 492
C-H: [CH]=CC(CC#N)SC#N + [H] (hydrogen atom), 465
C-H: C=[C]C(CC#N)SC#N + [H] (hydrogen atom), 461
C-S: C=CC([S])CC#N + [C]#N, 424
C-C: [CH]=C (vinyl radical) + N#CC[CH]SC#N, 408
C-H: C=CC([CH]C#N)SC#N + [H] (hydrogen atom), 390
C-H: C=C[C](CC#N)SC#N + [H] (hydrogen atom), 355
C-C: C=C[CH]SC#N + [CH2]C#N, 274
C-S: C=C[CH]CC#N + N#C[S], 233